Distorted molecules: calculated positions (Å), displacements from the relaxed shape (Å), forces (eV/Å, ±0.009) and work on the way back, half of force times distance (eV); atoms in the order of the SMILES, hydrogens last

N#Cc1ccc(/C=N/OC(=O)CCN)cc1

27
positions, displacements, forces, work
N -3.536 1.003 -6.349 0.028 0.001 0.004 0.186 0.143 0.522 -0.004
C -2.972 1.025 -5.333 -0.004 0.019 0.027 -0.485 -0.559 -1.091 0.019
C -2.226 0.976 -4.125 -0.002 -0.036 0.008 0.001 2.693 -0.853 0.052
C -1.982 -0.157 -3.452 0.017 0.031 -0.002 -0.227 -3.393 1.147 0.056
C -1.272 -0.161 -2.246 0.004 0.023 0.026 -0.225 -1.277 -1.021 0.028
C -0.770 1.034 -1.793 -0.002 0.017 -0.029 0.610 0.077 1.588 0.023
C -0.026 1.085 -0.527 -0.035 0.032 -0.003 1.146 -2.175 0.975 0.056
N 0.264 -0.048 0.101 0.035 -0.019 -0.014 -0.904 2.056 -1.038 0.028
O 0.983 0.273 1.259 -0.021 0.014 0.007 0.531 0.224 0.388 0.003
C 1.262 -0.811 2.055 0.024 0.041 0.030 -2.416 -3.658 -2.381 0.140
O 0.790 -1.935 1.798 -0.019 0.007 0.007 1.382 2.821 0.892 0.000
C 2.125 -0.477 3.173 0.011 -0.017 -0.010 -0.200 1.388 1.858 0.022
C 2.341 -1.630 4.157 0.000 -0.009 0.023 -0.282 0.213 -1.297 0.016
N 1.080 -1.991 4.769 -0.006 -0.002 -0.012 -1.040 -0.987 -0.591 -0.008
C -0.992 2.222 -2.471 0.007 0.013 -0.022 -0.656 -0.697 -0.867 -0.003
C -1.716 2.192 -3.658 0.009 -0.021 -0.026 0.490 0.503 0.843 0.014
H -2.397 -1.115 -3.835 -0.005 -0.004 0.014 0.414 0.827 0.313 0.000
H -1.065 -1.126 -1.749 0.028 -0.023 -0.015 -0.187 0.907 -0.158 0.012
H 0.410 2.013 -0.158 0.017 0.007 0.009 -0.342 0.018 -0.007 0.003
H 1.618 0.388 3.702 -0.020 0.017 -0.004 0.605 -0.864 -0.408 0.013
H 3.060 -0.089 2.799 0.003 0.003 0.024 0.354 0.098 -0.175 0.001
H 2.799 -2.450 3.586 -0.010 -0.006 0.001 0.115 0.066 0.266 0.001
H 3.012 -1.282 4.926 -0.028 0.016 0.022 0.262 -0.014 0.199 0.002
H 0.493 -2.554 4.108 -0.006 -0.077 -0.008 0.835 0.977 0.535 0.042
H 1.283 -2.654 5.493 0.021 -0.023 -0.049 -0.009 -0.157 0.575 0.012
H -0.625 3.123 -2.054 -0.016 -0.016 0.002 0.285 0.785 0.122 0.008
H -1.867 3.127 -4.168 0.039 -0.006 -0.001 -0.242 -0.019 -0.332 0.004

Sum of the work: 0.542 eV. Energy above the relaxed shape: 0.547 eV

N[C@H](S)C(=O)O

11
positions, displacements, forces, work
N -0.715 -1.437 -0.195 0.014 -0.029 0.031 1.013 1.665 -2.911 0.062
C 0.207 -0.333 -0.491 0.009 0.016 -0.005 -0.674 -0.849 0.301 0.011
S 1.889 -0.560 0.233 -0.004 -0.033 0.012 0.320 0.220 -1.163 0.011
C -0.383 0.952 0.052 -0.015 0.015 -0.014 0.475 -0.096 -0.428 0.001
O -0.962 0.986 1.098 0.013 -0.020 -0.005 -0.297 0.295 0.383 0.006
O -0.139 2.031 -0.728 -0.044 0.038 -0.016 0.849 -2.894 -1.154 0.064
H -0.275 -2.306 -0.398 0.025 0.001 -0.010 0.163 -0.590 0.282 0.000
H -1.030 -1.320 0.703 0.010 0.042 -0.033 -0.837 -0.219 2.587 0.051
H 0.334 -0.255 -1.558 -0.043 -0.015 -0.005 0.313 0.071 -0.271 0.007
H 1.493 -0.531 1.476 0.009 -0.018 -0.020 -0.381 0.028 0.902 0.011
H -0.400 2.772 -0.258 0.043 0.003 -0.002 -0.943 2.371 1.471 0.018

Sum of the work: 0.242 eV. Energy above the relaxed shape: 0.245 eV

CC(C)[C@H]1CNC1=O

19
positions, displacements, forces, work
C -1.723 0.525 -0.837 -0.008 0.022 0.005 0.625 -1.182 -0.044 0.016
C -0.268 0.643 -0.414 -0.012 -0.003 0.013 0.911 0.516 -2.020 0.019
C -0.023 2.031 0.157 -0.035 0.008 -0.011 1.751 -0.685 1.269 0.040
C 0.163 -0.432 0.528 0.036 0.009 -0.035 -1.815 0.174 1.360 0.056
C 0.229 -1.884 0.014 0.032 0.012 -0.014 -1.180 -0.865 -0.409 0.021
N 1.618 -1.888 0.383 0.003 0.006 -0.012 1.723 0.157 0.253 -0.002
C 1.646 -0.551 0.815 0.008 0.047 -0.017 -2.416 -3.517 -1.301 0.081
O 2.489 0.109 1.253 -0.035 -0.001 0.020 2.966 2.499 1.386 0.039
H -1.958 1.261 -1.576 0.029 -0.005 -0.005 -0.245 0.536 -0.375 0.004
H -1.882 -0.460 -1.282 0.033 0.013 0.004 -0.205 0.055 -0.006 0.003
H -2.382 0.617 0.012 -0.014 -0.002 -0.012 -0.268 0.151 0.318 0.000
H 0.390 0.519 -1.356 0.015 -0.003 -0.042 -0.915 0.246 1.135 0.031
H -0.203 2.793 -0.565 0.007 -0.011 -0.006 -0.438 0.566 -0.442 0.003
H -0.649 2.144 1.054 -0.026 -0.043 0.013 0.151 0.281 -0.302 0.010
H 1.062 2.136 0.472 0.012 0.016 -0.009 -1.254 -0.110 -0.216 0.007
H -0.467 -0.342 1.466 -0.019 0.004 -0.019 0.824 -0.156 -0.769 0.001
H -0.404 -2.632 0.571 -0.005 -0.003 0.006 0.597 0.752 -0.554 0.004
H 0.044 -1.979 -1.078 0.022 -0.001 -0.034 0.071 0.031 0.615 0.010
H 2.394 -2.547 0.231 0.033 0.000 0.003 -0.881 0.554 0.102 0.014

Sum of the work: 0.359 eV. Energy above the relaxed shape: 0.365 eV

OCC/C=C\C=N\CF

19
positions, displacements, forces, work
O 2.287 -0.055 -0.328 -0.059 0.007 -0.006 0.803 -0.692 2.172 0.033
C 2.029 0.409 -1.562 0.016 -0.035 0.037 0.392 2.077 -2.974 0.088
C 0.523 0.489 -1.815 0.021 0.016 0.013 0.094 -1.863 -2.166 0.028
C -0.136 1.372 -0.910 0.022 -0.056 -0.027 -1.228 2.229 2.760 0.113
C -0.676 1.059 0.328 0.093 -0.064 0.055 -0.451 2.396 -1.468 0.138
C -0.908 -0.266 0.845 0.043 -0.041 0.050 -0.965 1.751 0.974 0.032
N -1.572 -0.350 1.954 -0.041 0.038 0.034 0.943 -0.974 -1.194 0.058
C -1.722 -1.677 2.434 -0.014 0.027 0.007 1.673 -0.326 0.556 0.014
F -1.218 -2.716 1.620 0.015 -0.004 0.021 -0.349 0.711 0.252 0.001
H 1.892 0.519 0.338 -0.042 0.015 0.002 0.015 -0.044 -0.173 0.001
H 2.561 -0.232 -2.303 0.079 -0.007 0.014 -0.682 0.187 0.578 0.024
H 2.441 1.461 -1.793 0.008 0.017 -0.049 -0.296 -1.167 0.641 0.027
H 0.308 0.760 -2.885 -0.005 -0.029 -0.029 0.294 -0.185 0.951 0.012
H 0.109 -0.507 -1.640 -0.008 0.032 0.076 0.190 -0.201 -0.346 0.017
H -0.127 2.457 -1.167 -0.046 -0.020 -0.022 -0.032 -0.876 0.260 -0.007
H -1.172 1.925 0.882 0.004 0.011 -0.008 0.893 -1.425 -0.570 0.004
H -0.598 -1.070 0.237 -0.017 0.000 0.018 0.389 -1.175 -0.168 0.005
H -1.179 -1.738 3.378 0.000 0.050 0.002 0.185 -0.071 -0.063 0.002
H -2.714 -1.899 2.655 0.057 -0.016 0.080 -1.866 -0.355 -0.024 0.051

Sum of the work: 0.641 eV. Energy above the relaxed shape: 0.632 eV